Conformers, calculated (isolated molecules, atoms numbered as in the SMILES, hydrogens last, machine-learned potential, ±0.004 eV)

CC(C)[C@@H]1C=CCC[C@H]1C:

conformer,shape,energy above the lowest (eV)
1,C1-C2-C4-C5 -67°,0.000
2,C1-C2-C4-C5 -179°,0.034
3,C1-C2-C4-C5 77°,0.086
4,C1-C2-C4-C5 176°,0.121

CC(C)[C@@H]1C=CCC[C@@H]1C(F)F:

conformer,shape,energy above the lowest (eV)
1,C1-C2-C4-C5 -61°; C8-C9-C10-F11 178°,0.000
2,C1-C2-C4-C5 -58°; C8-C9-C10-F11 47°,0.013
3,C1-C2-C4-C5 60°; C8-C9-C10-F11 -49°,0.035
4,C1-C2-C4-C5 -177°; C8-C9-C10-F11 -67°,0.068
5,C1-C2-C4-C5 -157°; C8-C9-C10-F11 58°,0.091

CC(C)[C@@H]1C=CCC[C@H]1C(F)F:

conformer,shape,energy above the lowest (eV)
1,C1-C2-C4-C5 -180°; C8-C9-C10-F11 -55°,0.000
2,C1-C2-C4-C5 -72°; C8-C9-C10-F11 -60°,0.043
3,C1-C2-C4-C5 -59°; C8-C9-C10-F11 -169°,0.073
4,C1-C2-C4-C5 -167°; C8-C9-C10-F11 59°,0.088
5,C1-C2-C4-C5 179°; C8-C9-C10-F11 57°,0.116